Distorted molecules: calculated positions (Å), displacements from the relaxed shape (Å), forces (kcal/mol/Å, ±0.2) and work on the way back, half of force times distance (kcal/mol); atoms in the order of the SMILES, hydrogens last

## C[S@](=O)CCCCl

Positions:
C1 -0.920 -2.410 -0.551
S2 -0.779 -0.860 0.563
O3 -2.069 -0.371 0.375
C4 0.355 -0.049 -0.671
C5 0.228 1.479 -0.132
C6 0.923 1.616 1.076
Cl7 2.798 1.311 0.985
H8 0.378 -2.681 -0.501
H9 -1.392 -3.091 0.156
H10 -1.215 -2.270 -1.444
H11 -0.279 0.082 -1.568
H12 1.103 -0.584 -0.712
H13 0.818 2.135 -0.902
H14 -0.751 1.834 -0.153
H15 0.756 2.625 1.327
H16 0.535 1.040 1.833

Displacements:
C1 -0.151 0.038 -0.122
S2 0.033 0.058 0.055
O3 0.114 -0.007 -0.007
C4 0.137 -0.081 -0.036
C5 -0.007 -0.016 0.089
C6 0.059 -0.133 -0.058
Cl7 0.217 0.073 -0.186
H8 0.121 0.126 -0.012
H9 -0.007 0.074 0.049
H10 -0.032 -0.009 -0.025
H11 -0.051 0.163 0.056
H12 -0.114 -0.181 -0.086
H13 0.054 0.064 0.078
H14 0.043 -0.025 0.029
H15 -0.097 -0.182 -0.048
H16 0.171 -0.158 -0.092

Forces:
C1 178.8 -26.7 213.6
S2 101.4 -100.6 -60.3
O3 -130.2 80.2 4.1
C4 -251.2 173.2 29.9
C5 99.0 -46.0 -135.0
C6 58.9 39.5 36.0
Cl7 -47.6 5.8 0.2
H8 -87.9 2.9 -12.6
H9 -5.6 -6.5 -19.4
H10 -55.5 29.0 -142.0
H11 13.6 -25.7 -0.2
H12 185.3 -99.4 -13.0
H13 -27.8 -23.5 24.0
H14 -40.3 2.8 7.3
H15 16.3 31.4 23.8
H16 -7.1 -36.2 43.7

Work:
C1 27.0
S2 2.9
O3 7.7
C4 24.8
C5 6.0
C6 1.9
Cl7 5.0
H8 5.1
H9 0.7
H10 -2.5
H11 2.4
H12 1.0
H13 0.6
H14 0.8
H15 4.2
H16 -0.2

Sum of the work: 87.3 kcal/mol. Energy above the relaxed shape: 87.9 kcal/mol

## CN(C)[C@](N)(O)Cc1ccc(N)cc1

Positions:
C1 0.112 -3.189 1.357
N2 0.122 -1.902 2.045
C3 -0.721 -1.957 3.190
C4 -0.334 -0.802 1.094
N5 -0.137 0.402 1.872
O6 -1.654 -0.889 0.705
C7 0.514 -0.904 -0.210
C8 0.470 0.364 -1.022
C9 -0.744 0.645 -1.767
C10 -0.778 1.820 -2.564
C11 0.282 2.725 -2.546
N12 0.208 3.912 -3.268
C13 1.429 2.448 -1.774
C14 1.467 1.256 -1.021
H15 0.853 -3.265 0.604
H16 0.329 -3.957 2.147
H17 -0.850 -3.484 0.948
H18 -1.736 -2.309 2.994
H19 -0.265 -2.616 3.887
H20 -0.787 -0.945 3.683
H21 0.816 0.410 2.287
H22 -0.143 1.164 1.202
H23 -2.159 -0.456 1.419
H24 0.104 -1.742 -0.808
H25 1.523 -1.098 0.081
H26 -1.542 -0.010 -1.771
H27 -1.628 2.018 -3.115
H28 1.059 4.306 -3.513
H29 -0.440 3.934 -4.036
H30 2.238 3.128 -1.782
H31 2.385 1.053 -0.481

Displacements:
C1 0.018 0.023 -0.023
N2 0.024 -0.003 0.031
C3 0.012 -0.002 -0.022
C4 -0.043 0.018 -0.021
N5 -0.022 -0.014 0.025
O6 0.001 -0.010 -0.011
C7 -0.002 -0.003 -0.017
C8 0.034 0.014 -0.003
C9 -0.049 -0.006 0.013
C10 -0.006 0.002 -0.038
C11 -0.006 -0.003 -0.009
N12 0.022 -0.020 -0.027
C13 0.007 0.011 0.007
C14 -0.021 -0.009 0.015
H15 -0.005 0.014 -0.007
H16 0.005 -0.003 0.007
H17 0.031 -0.025 0.007
H18 0.016 -0.008 0.000
H19 0.018 0.041 -0.025
H20 0.000 0.034 0.002
H21 0.016 -0.008 0.007
H22 0.016 -0.032 -0.001
H23 -0.003 0.011 -0.006
H24 -0.040 0.003 -0.035
H25 -0.032 0.006 0.010
H26 -0.013 0.028 0.007
H27 0.033 -0.012 -0.009
H28 -0.013 -0.020 -0.002
H29 0.009 0.035 -0.016
H30 -0.016 -0.002 -0.007
H31 0.002 -0.002 -0.017

Forces:
C1 -4.3 -24.3 49.5
N2 -5.6 17.8 -55.6
C3 -13.7 34.4 25.2
C4 46.8 -23.4 21.4
N5 17.2 12.4 -7.5
O6 -23.6 8.7 11.9
C7 -23.4 4.4 -0.1
C8 -86.0 -38.1 -11.2
C9 78.9 59.1 -10.2
C10 28.5 -41.6 52.0
C11 21.5 -0.4 5.4
N12 -37.3 -10.0 7.2
C13 -39.9 -22.7 -5.1
C14 48.1 47.0 -12.1
H15 16.5 1.1 -13.7
H16 0.2 12.6 -18.0
H17 -9.7 5.2 -4.8
H18 -4.6 -1.9 -3.2
H19 5.8 -15.5 16.7
H20 1.1 -25.2 -13.4
H21 -22.5 -5.9 -9.4
H22 -2.4 6.4 3.3
H23 3.9 -7.1 -10.7
H24 8.4 9.5 7.7
H25 15.3 -7.7 3.2
H26 -32.3 -29.3 1.9
H27 -38.0 11.1 -27.0
H28 38.0 16.9 -9.2
H29 -1.4 -3.2 1.2
H30 16.3 11.9 2.0
H31 -2.0 -2.0 2.4

Work:
C1 0.9
N2 1.0
C3 0.4
C4 1.4
N5 0.4
O6 0.1
C7 0.0
C8 1.7
C9 2.2
C10 1.1
C11 0.1
N12 0.4
C13 0.3
C14 0.8
H15 0.0
H16 0.1
H17 0.2
H18 0.0
H19 0.5
H20 0.4
H21 0.2
H22 0.1
H23 0.0
H24 0.3
H25 0.3
H26 0.2
H27 0.6
H28 0.4
H29 0.1
H30 0.1
H31 0.0

Sum of the work: 14.3 kcal/mol. Energy above the relaxed shape: 14.1 kcal/mol